# Geometry, calculated (gas phase, Å, at the energy minimum)

## COB(O)[C@@H]1N[C@@](C(=O)Nc2ccncc2)(N(C)C)[C@@]1(C)NN, C13H23BN6O3

Rotational constants (GHz): 0.347, 0.205, 0.151

46
C13H23BN6O3
C 1.7605 1.0924 -4.0770
O 0.6494 1.3593 -3.2367
B 0.7856 1.3735 -1.8816
O 1.9670 1.1778 -1.2286
C -0.5367 1.6072 -1.0585
N -0.3770 1.6928 0.4282
C -1.1793 0.4602 0.6371
C -0.2826 -0.7057 1.1051
O -0.7393 -1.8234 1.2714
N 1.0162 -0.3473 1.2878
C 2.1027 -1.1673 1.5761
C 2.0035 -2.5229 1.8848
C 3.1802 -3.2187 2.1403
N 4.4050 -2.6894 2.1160
C 4.4754 -1.3861 1.8239
C 3.3756 -0.5921 1.5498
N -2.3015 0.6872 1.5280
C -3.2639 -0.4143 1.6265
C -1.8445 1.0475 2.8672
C -1.5091 0.3774 -0.8998
C -1.1231 -0.8943 -1.6249
N -2.9037 0.6953 -1.1593
N -3.1573 1.1608 -2.4821
H 2.5580 1.8213 -3.9212
H 1.4225 1.1661 -5.1054
H 2.1474 0.0863 -3.9069
H 2.7194 1.0041 -1.7973
H -1.0683 2.4696 -1.4697
H -0.8909 2.4828 0.7974
H 1.1954 0.6228 1.0475
H 1.0457 -3.0127 1.9197
H 3.1272 -4.2731 2.3798
H 5.4684 -0.9549 1.8077
H 3.4966 0.4566 1.3139
H -3.5196 -0.7690 0.6338
H -2.8816 -1.2484 2.2188
H -4.1634 -0.0211 2.1002
H -1.3659 0.2056 3.3848
H -1.1371 1.8740 2.8275
H -2.7064 1.3612 3.4528
H -0.0790 -1.1556 -1.4438
H -1.7425 -1.7223 -1.2867
H -1.2489 -0.7616 -2.6991
H -3.2034 1.4187 -0.5182
H -2.3388 1.6271 -2.8684
H -3.3379 0.3526 -3.0607

## COB(O)[C@@H]1N[C@](C(=O)Nc2ccncc2)(N(C)C)[C@]1(C)NN, C13H23BN6O3

Rotational constants (GHz): 0.618, 0.143, 0.136

46
C13H23BN6O3
C 2.4512 -2.8361 4.3583
O 1.2793 -2.7047 3.5616
B 1.4044 -2.2326 2.2898
O 2.6094 -1.8953 1.7866
C 0.0473 -2.0616 1.4705
N 0.2118 -2.2832 -0.0131
C 0.2459 -0.8283 -0.2414
C -0.6108 -0.3555 -1.4136
O -0.9834 -1.1090 -2.2928
N -0.8760 0.9854 -1.3597
C -1.6273 1.7490 -2.2538
C -2.1153 1.2785 -3.4714
C -2.8419 2.1610 -4.2630
N -3.1121 3.4296 -3.9489
C -2.6331 3.8594 -2.7774
C -1.8968 3.0744 -1.9066
N 1.6673 -0.4806 -0.4186
C 2.1966 -1.1058 -1.6353
C 2.0310 0.9329 -0.4098
C -0.3779 -0.6013 1.1867
C -1.9037 -0.5271 1.1357
N 0.2134 0.4060 2.0477
N -0.3157 1.7060 1.7391
H 2.1343 -2.9456 5.3914
H 3.0925 -1.9631 4.2557
H 3.0144 -3.7182 4.0581
H 2.4642 -1.4243 0.9357
H -0.7500 -2.6593 1.9142
H -0.6218 -2.6745 -0.4374
H -0.6067 1.4508 -0.4985
H -1.9388 0.2646 -3.7857
H -3.2304 1.8174 -5.2131
H -2.8498 4.8887 -2.5217
H -1.5347 3.4833 -0.9724
H 3.2813 -1.0119 -1.6210
H 1.9255 -2.1564 -1.6455
H 1.8180 -0.6245 -2.5447
H 1.6815 1.4671 -1.3005
H 3.1185 0.9911 -0.3907
H 1.6488 1.4135 0.4812
H -2.2915 -0.7010 2.1414
H -2.3104 -1.3014 0.4853
H -2.2736 0.4314 0.7776
H 0.0151 0.1576 3.0129
H 0.3469 2.3848 2.0908
H -1.1971 1.8686 2.2166